Calculated bond dissociation enthalpies of O=CC1COCCCN1 (isolated molecules, 298.15 K, machine-learned potential, ±2 kJ/mol)

bond: radicals formed; bond dissociation enthalpy (kJ/mol)
C-C: [CH]=O (formyl radical) + [CH]1COCCCN1; 310
C-H: O=[C]C1COCCCN1 + [H] (hydrogen atom); 379
C-H: O=C[C]1COCCCN1 + [H] (hydrogen atom); 294
C-H: O=CC1[CH]OCCCN1 + [H] (hydrogen atom); 407
C-H: O=CC1CO[CH]CCN1 + [H] (hydrogen atom); 400
C-H: O=CC1COC[CH]CN1 + [H] (hydrogen atom); 407
C-H: O=CC1COCC[CH]N1 + [H] (hydrogen atom); 377
N-H: O=CC1COCCC[N]1 + [H] (hydrogen atom); 403